Deprotonation enthalpies, computed (gas phase, 298.15 K, ±0.5 kcal/mol)

NCC(=O)Nc1cccc(Cl)c1:

| ion formed | atom | deprotonation enthalpy (kcal/mol) |
| --- | --- | --- |
| NCC(=O)[N-]c1cccc(Cl)c1 | N | 342.2 |
| N[CH-]C(=O)Nc1cccc(Cl)c1 | C | 364.2 |

NCC(=O)Nc1cccc(F)c1:

| ion formed | atom | deprotonation enthalpy (kcal/mol) |
| --- | --- | --- |
| NCC(=O)[N-]c1cccc(F)c1 | N | 343.3 |
| N[CH-]C(=O)Nc1cccc(F)c1 | C | 365.2 |

NCC(=O)Nc1cccc(O)c1:

| ion formed | atom | deprotonation enthalpy (kcal/mol) |
| --- | --- | --- |
| NCC(=O)[N-]c1cccc(O)c1 | N | 345.4 |
| NCC(=O)Nc1cccc([O-])c1 | O | 347.1 |
| N[CH-]C(=O)Nc1cccc(O)c1 | C | 366.5 |